Computed conformers (gas phase, atoms numbered as in the SMILES, hydrogens last, from a machine-learned potential, ±0.4 kJ/mol)

Cc1ccc(/C=C/P(C)C)cc1

conformer	shape	relative energy (kJ/mol)
1	C4-C5-C6-C7 12°; C6-C7-P8-C9 -127°	0.0
2	C4-C5-C6-C7 10°; C6-C7-P8-C9 -120°	1.4
3	C4-C5-C6-C7 177°; C6-C7-P8-C9 -20°	1.8

Cc1ccc(/C=C/[S@](C)=O)cc1

conformer	shape	relative energy (kJ/mol)
1	C4-C5-C6-C7 178°; C6-C7-S8-C9 118°	0.0
2	C4-C5-C6-C7 -12°; C6-C7-S8-C9 116°	0.0
3	C4-C5-C6-C7 -177°; C6-C7-S8-C9 -120°	5.9

Cc1ccc(/C=C/[SiH3])cc1

conformer	shape	relative energy (kJ/mol)
1	C4-C5-C6-C7 -2°	0.0
2	C4-C5-C6-C7 -17°	0.5

Cc1ccc(/C=C/c2ccco2)cc1

conformer	shape	relative energy (kJ/mol)
1	C4-C5-C6-C7 -176°; C6-C7-C8-C9 -179°	0.0
2	C4-C5-C6-C7 -176°; C6-C7-C8-C9 4°	5.3

Cl/C=C/[C@H]1CO1

conformer	shape	relative energy (kJ/mol)
1	C2-C3-C4-C5 -72°	0.0
2	C2-C3-C4-C5 87°	12.2